**Geometry, calculated (gas phase, Å, at the energy minimum)**

16
C7H8O
H -0.266 0.814 -2.498
O -1.703 -1.142 1.278
C 0.814 0.547 -0.608
C 1.900 -1.171 2.353
C 0.266 0.220 0.786
H -0.017 1.155 1.282
C 1.153 -0.533 1.655
C -1.069 -0.495 0.490
H -2.487 0.029 -1.052
H -0.827 1.832 -1.177
H 1.324 -0.333 -1.005
H 1.523 1.370 -0.594
H -1.276 -1.167 -1.500
C -0.448 0.839 -1.426
C -1.435 -0.230 -0.961
H 2.547 -1.734 2.977
SMILES: C#C[C@H]1CCCC1=O